# Reaction enthalpies from bond strengths (calculated, isolated molecules, 298.15 K, bond dissociation enthalpies in kJ/mol, machine-learned potential, ±1.9 kJ/mol)

NCC(=O)NCS + water, O → NC(O)C(=O)NCS + hydrogen, [H][H]: ΔH 50.2 kJ/mol
  broken: C-H in NCC(=O)NCS 361.9, O-H in water, O 496.4
  formed: C-O in NC(O)C(=O)NCS 372.7, H-H in hydrogen, [H][H] 435.4

CN(C)CC(=O)O + methane, C → propionic acid, CCC(=O)O + dimethylamine, CNC: ΔH -2.3 kJ/mol
  broken: C-N in CN(C)CC(=O)O 315.1, C-H in methane, C 438.0
  formed: C-C in propionic acid, CCC(=O)O 362.8, N-H in dimethylamine, CNC 392.6

COC(=O)C=O + chloromethane, CCl → methane, C + O=CC(=O)OCCl: ΔH -12.0 kJ/mol
  broken: H-C in COC(=O)C=O 416.9, C-Cl in chloromethane, CCl 349.7
  formed: H-C in methane, C 438.0, C-Cl in O=CC(=O)OCCl 340.6